## Conformers of CCO[C@H]1CSCCC[C@H](C#N)C1, computed (gas phase, atoms numbered as in the SMILES, hydrogens last, from a machine-learned potential, ±0.1 kcal/mol)

{"conformer": "1", "shape": "C1-C2-O3-C4 -174°; C2-O3-C4-C5 162°", "relative_energy_kcal_per_mol": 0.00}
{"conformer": "2", "shape": "C1-C2-O3-C4 171°; C2-O3-C4-C5 71°", "relative_energy_kcal_per_mol": 0.40}
{"conformer": "3", "shape": "C1-C2-O3-C4 176°; C2-O3-C4-C5 160°", "relative_energy_kcal_per_mol": 2.25}
{"conformer": "4", "shape": "C1-C2-O3-C4 180°; C2-O3-C4-C5 82°", "relative_energy_kcal_per_mol": 2.35}
{"conformer": "5", "shape": "C1-C2-O3-C4 174°; C2-O3-C4-C5 60°", "relative_energy_kcal_per_mol": 3.04}